**Electron affinities of radicals, computed (gas phase, 298.15 K, machine-learned potential, ±0.02 eV)**

radical: anion; electron affinity (eV)
- [NH]C(=O)CSSCF: [NH-]C(=O)CSSCF; 3.421
- NC(=O)[CH]SSCF: NC(=O)[CH-]SSCF; 2.647
- CC(C)(C)[C]1CC(C(F)(F)F)OC1=O: CC(C)(C)[C-]1CC(C(F)(F)F)OC1=O; 2.087
- COC(=O)[CH]B(C)C: COC(=O)[CH-]B(C)C; 2.587